**Reaction enthalpies from bond strengths, computed (isolated molecules, 298.15 K, bond dissociation enthalpies in kJ/mol, machine-learned potential, ±2 kJ/mol)**

NCC(CCl)CCC(F)(F)F + ammonia, N → NC(CCl)CCC(F)(F)F + methylamine, CN
Broken: C-C in NCC(CCl)CCC(F)(F)F 339.3, N-H in ammonia, N 448.6
Formed: C-N in NC(CCl)CCC(F)(F)F 358.1, C-H in methylamine, CN 387.8
ΔH = 787.9 - 745.9 = 42.0 kJ/mol

CC(C)(C)c1cc(C(N)=O)n[nH]1 + chlorine, ClCl → CC(C)(CCl)c1cc(C(N)=O)n[nH]1 + hydrogen chloride, Cl
Broken: C-H in CC(C)(C)c1cc(C(N)=O)n[nH]1 426.8, Cl-Cl in chlorine, ClCl 242.0
Formed: C-Cl in CC(C)(CCl)c1cc(C(N)=O)n[nH]1 358.7, H-Cl in hydrogen chloride, Cl 431.1
ΔH = 668.8 - 789.8 = -121.0 kJ/mol

O=C(NCCc1ccccc1)c1cccc(Cl)c1 + ammonia, N → NCCc1ccccc1 + NC(=O)c1cccc(Cl)c1
Broken: C-N in O=C(NCCc1ccccc1)c1cccc(Cl)c1 407.3, N-H in ammonia, N 448.6
Formed: C-N in NCCc1ccccc1 363.1, N-H in NC(=O)c1cccc(Cl)c1 463.2
ΔH = 855.9 - 826.3 = 29.6 kJ/mol

COC(=O)C(C#N)Cc1ccc(F)cc1 + chloromethane, CCl → methane, C + COC(=O)C(C#N)Cc1ccc(F)cc1Cl
Broken: H-C in COC(=O)C(C#N)Cc1ccc(F)cc1 473.8, C-Cl in chloromethane, CCl 349.7
Formed: H-C in methane, C 438.0, C-Cl in COC(=O)C(C#N)Cc1ccc(F)cc1Cl 406.1
ΔH = 823.5 - 844.1 = -20.6 kJ/mol

CC1C2C=CC12 + chlorine, ClCl → CC1C2C=CC12Cl + hydrogen chloride, Cl
Broken: C-H in CC1C2C=CC12 468.7, Cl-Cl in chlorine, ClCl 242.0
Formed: C-Cl in CC1C2C=CC12Cl 398.4, H-Cl in hydrogen chloride, Cl 431.1
ΔH = 710.7 - 829.5 = -118.8 kJ/mol